## Reaction thermochemistry (calculated, gas phase, 298.15 K, machine-learned potential, ±0.6 kcal/mol)

reaction: type | heat of reaction (kcal/mol) | ΔG (kcal/mol)
N#CCOCC1CC1 + C (methane) = CC1CC1 (methylcyclopropane) + COCC#N: exchange of groups with methane | 6.1 | 3.7
N#CCOCC1CC1 + O (water) = NC(=O)COCC1CC1: addition of water to the C≡N bond | -21.3 | -10.6
N#CCOCC1CC1 + ClCl (chlorine) = N#CC(Cl)OCC1CC1 + Cl (hydrogen chloride): chlorination of a saturated carbon | -27.3 | -27.1
N#CCOCC1CC1 + C (methane) = C#N (hydrogen cyanide) + CCOCC1CC1: exchange of groups with methane | 5.6 | 4.6
N#CCOCC1CC1 + ClCl (chlorine) = N#CCOC(Cl)C1CC1 + Cl (hydrogen chloride): chlorination of a saturated carbon | -33.4 | -33.0
N#CCOCC1CC1 + [H][H] (hydrogen) = CC(C)COCC#N: opening of the three-membered ring with hydrogen | -37.8 | -30.3
N#CCOCC1CC1 + [H][H] (hydrogen) = CCCCOCC#N: opening of the three-membered ring with hydrogen | -36.0 | -28.7